**Proton affinities, calculated (isolated molecules, 298.15 K, ±2 kJ/mol)**

O=Cc1ccc2ccc(C(F)(F)F)cc2n1

{"ion_formed": "O=Cc1ccc2ccc(C(F)(F)F)cc2[nH+]1", "atom": "N", "proton_affinity_kj_per_mol": 905}
{"ion_formed": "[OH+]=Cc1ccc2ccc(C(F)(F)F)cc2n1", "atom": "O", "proton_affinity_kj_per_mol": 831}

C=C(COC=Cc1ccc(C)cc1)C(F)F

{"ion_formed": "C=C(C[OH+]C=Cc1ccc(C)cc1)C(F)F", "atom": "O", "proton_affinity_kj_per_mol": 813}

C#Cc1ccc(OC(C)=O)nn1

{"ion_formed": "C#Cc1ccc(OC(C)=O)[nH+]n1", "atom": "N", "proton_affinity_kj_per_mol": 930}
{"ion_formed": "C#Cc1ccc(OC(C)=O)n[nH+]1", "atom": "N", "proton_affinity_kj_per_mol": 924}

CC(C)C(N)C[N+](=O)[O-]

{"ion_formed": "CC(C)C([NH3+])C[N+](=O)[O-]", "atom": "N", "proton_affinity_kj_per_mol": 909}